Computed electron affinities of radicals (isolated molecules, 298.15 K, ±0.5 kcal/mol)

radical: anion | electron affinity (kcal/mol)
COC(=O)[CH]OC(=O)CBr: COC(=O)[CH-]OC(=O)CBr | 49.0
COC(=O)COC(=O)[CH]Br: COC(=O)COC(=O)[CH-]Br | 51.6
COC(=O)[CH]OC(=O)CC#N: COC(=O)[CH-]OC(=O)CC#N | 56.3
COC(=O)COC(=O)[CH]C#N: COC(=O)COC(=O)[CH-]C#N | 69.1
COC(=O)[CH]OC(=O)CC(=O)OC: COC(=O)[CH-]OC(=O)CC(=O)OC | 48.2
COC(=O)[CH]C(=O)OCC(=O)OC: COC(=O)[CH-]C(=O)OCC(=O)OC | 67.7
COC(=O)[CH]OC(=O)CC(=O)OO: COC(=O)[CH-]OC(=O)CC(=O)OO | 62.4
COC(=O)COC(=O)[CH]C(=O)OO: COC(=O)COC(=O)[CH-]C(=O)OO | 78.6
COC(=O)COC(=O)CC(=O)O[O]: COC(=O)COC(=O)CC(=O)O[O-] | 65.5
COC(=O)[CH]OC(=O)CC(C)(C)C: COC(=O)[CH-]OC(=O)CC(C)(C)C | 41.3
COC(=O)COC(=O)[CH]C(C)(C)C: COC(=O)COC(=O)[CH-]C(C)(C)C | 45.0
COC(=O)[CH]OC(=O)CC(F)(F)F: COC(=O)[CH-]OC(=O)CC(F)(F)F | 52.6
COC(=O)COC(=O)[CH]C(F)(F)F: COC(=O)COC(=O)[CH-]C(F)(F)F | 67.5
COC(=O)[CH]OC(=O)CCN: COC(=O)[CH-]OC(=O)CCN | 45.1
COC(=O)COC(=O)[CH]CN: COC(=O)COC(=O)[CH-]CN | 45.0
COC(=O)COC(=O)CC[NH]: COC(=O)COC(=O)CC[NH-] | 28.2
COC(=O)[CH]OC(=O)CF: COC(=O)[CH-]OC(=O)CF | 49.4
COC(=O)COC(=O)[CH]F: COC(=O)COC(=O)[CH-]F | 43.3